Isomers of C13H18 (calculated, gas phase, 298.15 K, machine-learned potential, ±1 kJ/mol):

isomer                         relative enthalpy (kJ/mol)
C[C@@H]1CC[C@H](Cc2ccccc2)C1   0
C[C@@H]1CC[C@@H](Cc2ccccc2)C1  1